**Tautomeric equilibria (computed, gas phase, 298.15 K, machine-learned potential, ±0.02 eV)**

| tautomer A | tautomer B | ΔH (A to B) (eV) | ΔG (A to B) (eV) | B at equilibrium (%) |
| --- | --- | --- | --- | --- |
| N=C1C=CC2C(S)=CN=C2C1 | Nc1ccc2c(S)c[nH]c2c1 | -1.688 | -1.678 | >99 |
| N=C1C=c2[nH]cc(S)c2=CC1 | Nc1ccc2c(S)c[nH]c2c1 | -1.365 | -1.328 | >99 |
| NC1=CC2=NC=C(S)C2C=C1 | Nc1ccc2c(S)c[nH]c2c1 | -1.557 | -1.548 | >99 |
| N=C1C=CC2C(=S)CNC2=C1 | Nc1ccc2c(S)c[nH]c2c1 | -1.730 | -1.746 | >99 |
| Nc1ccc2c(c1)N=CC2[N+](=O)[O-] | Nc1ccc2c([N+](=O)[O-])c[nH]c2c1 | -0.610 | -0.598 | >99 |
| Nc1ccc2c(c1)N=CC2=[N+]([O-])O | Nc1ccc2c([N+](=O)[O-])c[nH]c2c1 | -0.655 | -0.648 | >99 |
| O=C(O)C1C=Nc2cc(-c3ccccc3)ccc21 | O=C(O)c1c[nH]c2cc(-c3ccccc3)ccc12 | -0.735 | -0.731 | >99 |
| OC(O)=C1C=Nc2cc(-c3ccccc3)ccc21 | O=C(O)c1c[nH]c2cc(-c3ccccc3)ccc12 | -1.254 | -1.239 | >99 |
| O=C(O)C1C=Nc2cc(C3CC3)ccc21 | O=C(O)c1c[nH]c2cc(C3CC3)ccc12 | -0.721 | -0.715 | >99 |
| OC(O)=C1C=Nc2cc(C3CC3)ccc21 | O=C(O)c1c[nH]c2cc(C3CC3)ccc12 | -1.251 | -1.233 | >99 |